**Bond lengths and angles of COC[C@@H]1CC[C@@H]1[C@H]1CO1, computed (gas phase, atoms numbered as in the SMILES, hydrogens last)**

bond,length (Å)
C1-O2,1.408
O2-C3,1.415
C3-C4,1.510
C4-C5,1.549
C5-C6,1.545
C6-C7,1.547
C7-C8,1.492
C8-C9,1.462
C9-O10,1.430
C7-C4,1.556
O10-C8,1.437

angle,value (degrees)
C1-O2-C3,111.4
O2-C3-C4,110.2
C3-C4-C5,114.8
C3-C4-C7,116.0
C5-C4-C7,88.5
C4-C5-C6,89.2
C5-C6-C7,88.9
C6-C7-C8,118.2
C6-C7-C4,88.9
C8-C7-C4,118.9
C7-C8-C9,121.5
C7-C8-O10,115.8
C9-C8-O10,59.1
C8-C9-O10,59.6